# Calculated geometry (isolated molecules, Å, at the energy minimum)

52
C17H34Si
H -1.4948 1.6796 1.8380
H -2.4136 1.3709 -0.3265
C -0.4270 1.7506 2.0587
H -0.9730 -1.3192 2.4970
H 2.5627 0.1073 1.3465
Si -0.9794 -2.2273 -0.1463
H -1.4126 4.0347 -1.1981
C 1.6698 -0.7695 -1.8612
H -1.8765 -3.2947 -2.1546
C 2.5431 1.4044 -1.1627
H -3.2946 -1.9903 0.7409
C 0.2830 0.6137 -0.1788
H 0.5571 -3.6206 1.2173
H 1.2316 -3.4293 -0.3998
C -1.7768 1.8998 -1.0377
H 0.2977 4.0090 0.7471
H -2.0073 3.5352 0.3662
H 3.5638 -0.6160 0.0922
C -1.5301 -2.2806 -1.9411
H 2.6874 -1.0620 -2.1270
C 0.1034 3.1794 0.0630
H -2.3205 -2.9416 1.8632
H -2.3907 2.0564 -1.9255
H 1.2176 -0.3146 -2.7417
C 0.4043 1.8621 0.7816
C -1.3372 3.2488 -0.4454
H -2.9122 -3.6690 0.3756
C -0.5144 -0.5174 0.5626
H -0.1181 -4.5270 -0.1299
H 3.5040 1.0414 -1.5308
C 1.7221 0.1989 -0.6756
H 1.4381 1.9102 1.1322
H -0.2905 2.6646 2.6421
H -1.5309 -0.1041 0.6068
C -2.5122 -2.7493 0.8078
H 1.0917 0.6865 3.0969
H 2.0599 1.9277 -1.9870
H -0.7569 -2.0340 -2.6655
H -2.3755 -1.6097 -2.1060
C 0.3051 -3.5618 0.1572
H 1.1262 -1.6799 -1.6296
H 2.1375 -1.4669 0.6663
H -0.9135 0.1409 -1.9263
C 2.5347 -0.4821 0.4297
H 0.7289 -1.3795 2.1527
C 0.0347 0.5462 2.8569
H -0.4928 0.4809 3.8091
H 0.7873 3.3077 -0.7748
C -0.1544 -0.7521 2.0513
H 0.0388 1.5867 -2.1130
H 2.7501 2.1242 -0.3730
C -0.5749 1.0310 -1.4007

Structure: CC(C)(C)[C@]12CCCC[C@H]1CCC[C@@H]2[Si](C)(C)C

52
C17H34Si
H -2.7932 -2.5808 -0.5773
H -0.5087 -4.3029 0.5428
H 0.5307 -3.6894 1.8288
H 2.7022 0.1615 -2.6792
H 3.3529 1.7830 1.1780
H -3.4177 -2.8228 1.0487
H 0.0863 2.3921 -2.2590
C -1.3324 -1.2394 2.9020
H -0.0218 3.2600 -0.7263
H -1.5215 2.2972 1.1198
C 0.7050 0.9624 1.3875
C -0.4929 -3.6980 1.4493
H -0.3687 -1.1180 3.3984
H 0.6161 3.1141 1.1212
H -1.9195 -1.9475 3.4917
H -1.1144 -4.2037 2.1909
H -2.7829 1.9642 -0.0592
H 2.4221 -0.0569 -0.2125
C 2.4406 1.9545 -0.7512
Si -1.1357 -1.9537 1.1777
C -0.5231 2.5439 -1.3698
H 3.4236 1.8388 -1.2160
H -1.4613 2.9986 -1.6937
C 1.7519 0.5873 -0.8023
C -2.8415 -2.1399 0.4199
H 1.4695 -2.0127 -3.0473
H -0.1726 0.9014 2.0242
C 0.3930 0.4490 -0.0408
H -3.3985 -1.2063 0.3508
H 3.0294 3.4422 0.7077
C 2.6198 2.4309 0.6869
C 1.5398 -1.5409 -2.0650
H 2.4274 -1.9569 -1.5786
H -2.1973 0.6739 0.9792
C 0.1832 -1.1075 0.0897
C 0.3080 -1.9025 -1.2340
H -2.4538 1.0307 -2.0898
H -1.8491 -0.2812 2.9316
C 1.7438 -0.0365 -2.1923
H 1.9166 2.7036 -1.3380
C -1.6275 0.4133 -1.7325
C 1.3173 2.3580 1.4748
H 0.3662 -2.9659 -0.9935
C -1.8907 1.5531 0.4155
H -2.0561 -0.4996 -1.3319
H 1.0701 -1.4141 0.6686
H 1.4351 0.2677 1.8177
H -0.5827 -1.7876 -1.8456
C -0.8581 1.2159 -0.6712
H 1.5095 2.5909 2.5244
H -1.0168 0.1618 -2.5956
H 0.9783 0.4143 -2.8253

Structure: CC(C)(C)[C@]12CCCC[C@@H]1CCC[C@@H]2[Si](C)(C)C

30
C8H19O2P
O 0.1738 1.0967 -1.6962
H -0.4512 -0.8125 -3.0595
H -2.1975 -0.3481 1.3745
H -1.6033 2.6292 -0.8146
C 0.4705 0.4319 0.6033
C -0.5771 -1.5624 -2.2796
P 2.2850 0.1525 0.3817
H -1.8280 2.0984 0.8585
H -2.1918 0.3418 -1.6026
H 3.9356 0.7474 2.0563
H -1.6373 -1.8018 -2.1734
C -2.1173 1.9141 -0.1769
O -0.0170 -1.1245 -1.0534
H 1.9779 -2.2290 0.1161
H 3.4999 -1.8629 0.9479
C -2.4904 -0.5142 0.3372
H -2.2468 -1.5434 0.0803
H -3.1898 2.0931 -0.2512
H 1.1380 1.0382 -1.6872
H 0.3419 1.4686 0.9165
H 0.0786 -0.2189 1.3870
C 2.4440 -1.6045 0.8739
C 2.8727 0.9488 1.9278
H 2.7394 2.0276 1.8608
H -3.5713 -0.3897 0.2794
C -1.8039 0.4806 -0.5902
H 2.3361 0.5767 2.8023
H 1.9645 -1.7910 1.8364
C -0.2955 0.2229 -0.6985
H -0.0397 -2.4653 -2.5567

Structure: CO[C@](O)(CP(C)C)C(C)C

36
C11H19F3O3
C -0.3911 -2.5003 -0.9748
C 0.2516 -0.0817 -0.4726
H -1.5934 -3.1814 -2.5918
H 0.1516 -5.2253 -1.1176
C 2.2862 2.2049 0.3731
C -0.2871 -1.0692 -1.4881
H 0.8127 0.4215 2.0512
C -0.7724 -4.9153 -1.6072
H 0.1369 -3.3942 -2.8370
H 1.0648 1.3319 -1.8704
H -1.5812 -5.0098 -0.8871
C 0.8086 2.3453 0.0203
C -0.5486 3.7565 2.9156
F 0.0290 4.4107 3.9061
C -0.1116 2.1848 1.2225
C 0.3619 1.3272 -1.0353
O -1.4419 -2.6391 -0.0317
F -1.1125 4.6519 2.0950
H -0.8825 0.6480 2.5216
H -1.3885 -1.8786 0.5565
H 2.8906 2.3935 -0.5134
H 2.5350 1.2083 0.7349
H 0.3803 -1.0485 -2.3533
F -1.5516 3.0258 3.4217
O -0.6356 -0.0828 0.6531
H 1.2342 -0.4270 -0.1245
H -1.1177 2.5039 0.9486
H 0.5650 -2.7717 -0.5016
H -0.6191 1.6048 -1.4292
C -0.6647 -3.4803 -2.1001
H 0.6529 3.3509 -0.3763
C -0.1735 0.7452 1.7035
H -1.2751 -0.7421 -1.8222
H 2.5729 2.9206 1.1397
O 0.3749 3.0114 2.3035
H -0.9611 -5.5997 -2.4329

Structure: CC[C@H](O)C[C@H]1C[C@H](C)[C@H](OC(F)(F)F)CO1